Electron affinities of radicals (calculated, isolated molecules, 298.15 K, machine-learned potential, ±2 kJ/mol)

radical: anion; electron affinity (kJ/mol)
CN(C)C(=O)[CH]S(C)=O: CN(C)C(=O)[CH-]S(C)=O; 230.5
[CH2]S(=O)CC(=O)N(C)C: [CH2-]S(=O)CC(=O)N(C)C; 190.6
CC=C[CH]C(=O)N=[N+]=[N-]: CC=C[CH-]C(=O)N=[N+]=[N-]; 203.2
[NH]c1ccco1: [NH-]c1ccco1; 118.4
CO[C](N)C(=O)NCO: CO[C-](N)C(=O)NCO; 117.1
COC(N)C(=O)[N]CO: COC(N)C(=O)[N-]CO; 319.3
COC(N)C(=O)NC[O]: COC(N)C(=O)NC[O-]; 239.2